Interaction energies, computed (isolated molecules, molecules kept rigid in the shapes that they have in contact, zero with the same shapes far apart, ±0.1 kcal/mol)

O=[N+]([O-])C1=CC1 and formaldehyde, C=O, C···O

distance (Å)  interaction energy (kcal/mol)
2.57          -2.0
2.77          -4.6
2.97          -5.2
3.17          -4.8
3.37          -4.2
3.67          -3.3
3.97          -2.5
4.47          -1.6
4.97          -1.0
5.97          -0.5
6.97          -0.3
8.97          -0.1

C[C@@H]1C=CCC1 and acetone, CC(C)=O, C···C

distance (Å)  interaction energy (kcal/mol)
3.10          -2.2
3.30          -3.9
3.50          -4.3
3.70          -4.1
3.90          -3.6
4.20          -2.8
4.50          -2.1
5.00          -1.3
5.50          -0.8
6.50          -0.3
7.50          -0.2
9.50          -0.1